Conformers (calculated, isolated molecules, atoms numbered as in the SMILES, hydrogens last, machine-learned potential, ±0.4 kJ/mol)

CN[C@H](c1conc1C)[C@@H](C(N)=O)c1cc(O)nc2nnsc12

| conformer | shape | ΔE (kJ/mol) |
| --- | --- | --- |
| 1 | C1-N2-C3-C4 -64°; N2-C3-C4-C5 -56°; N2-C3-C10-C11 55°; C3-C10-C11-N12 -163°; C10-C11-N12-H34 -177°; hydrogen bond N2-H···O13 2.26 Å | 0.0 |
| 2 | C1-N2-C3-C4 -71°; N2-C3-C4-C5 -29°; N2-C3-C10-C11 -67°; C3-C10-C11-N12 -144°; C10-C11-N12-H34 -172°; hydrogen bond N2-H···O13 2.08 Å | 0.6 |
| 3 | C1-N2-C3-C4 -69°; N2-C3-C4-C5 -31°; N2-C3-C10-C11 -66°; C3-C10-C11-N12 -160°; C10-C11-N12-H34 -172°; hydrogen bond N2-H···O13 2.10 Å | 1.2 |
| 4 | C1-N2-C3-C4 -65°; N2-C3-C4-C5 -55°; N2-C3-C10-C11 -175°; C3-C10-C11-N12 -138°; C10-C11-N12-H34 2° | 4.4 |
| 5 | C1-N2-C3-C4 -171°; N2-C3-C4-C5 -52°; N2-C3-C10-C11 63°; C3-C10-C11-N12 166°; C10-C11-N12-H34 178°; hydrogen bond N2-H···O13 2.21 Å | 6.2 |

CN[C@H](c1nnc(NO)[nH]1)[C@H](S)Cl

| conformer | shape | ΔE (kJ/mol) |
| --- | --- | --- |
| 1 | C1-N2-C3-C4 -162°; N2-C3-C4-N5 -168°; N6-C7-N8-O9 -138°; C7-N8-O9-H20 -132°; N2-C3-C11-S12 -170° | 0.0 |
| 2 | C1-N2-C3-C4 -57°; N2-C3-C4-N5 113°; N6-C7-N8-O9 -142°; C7-N8-O9-H20 -133°; N2-C3-C11-S12 -171° | 4.3 |
| 3 | C1-N2-C3-C4 -144°; N2-C3-C4-N5 -161°; N6-C7-N8-O9 -137°; C7-N8-O9-H20 -132°; N2-C3-C11-S12 53° | 5.4 |
| 4 | C1-N2-C3-C4 -166°; N2-C3-C4-N5 -158°; N6-C7-N8-O9 -137°; C7-N8-O9-H20 -133°; N2-C3-C11-S12 45° | 8.5 |
| 5 | C1-N2-C3-C4 -154°; N2-C3-C4-N5 102°; N6-C7-N8-O9 -138°; C7-N8-O9-H20 -132°; N2-C3-C11-S12 44° | 9.8 |

CN[C@H](c1nnsn1)[C@](CO[C@H](C(F)F)[N+](=O)[O-])(NN)C1(F)CC1

| conformer | shape | ΔE (kJ/mol) |
| --- | --- | --- |
| 1 | C1-N2-C3-C4 -123°; N2-C3-C4-N5 -22°; N2-C3-C9-C10 173°; C3-C9-C10-O11 61°; C9-C10-O11-C12 -175°; hydrogen bond N2-H···N5 2.21 Å | 0.0 |
| 2 | C1-N2-C3-C4 -68°; N2-C3-C4-N5 148°; N2-C3-C9-C10 53°; C3-C9-C10-O11 67°; C9-C10-O11-C12 -179° | 13.9 |
| 3 | C1-N2-C3-C4 -72°; N2-C3-C4-N5 160°; N2-C3-C9-C10 -47°; C3-C9-C10-O11 -42°; C9-C10-O11-C12 -141° | 16.8 |
| 4 | C1-N2-C3-C4 -66°; N2-C3-C4-N5 -37°; N2-C3-C9-C10 -164°; C3-C9-C10-O11 63°; C9-C10-O11-C12 163°; hydrogen bond N20-H···N5 2.22 Å | 19.6 |
| 5 | C1-N2-C3-C4 -71°; N2-C3-C4-N5 156°; N2-C3-C9-C10 162°; C3-C9-C10-O11 -68°; C9-C10-O11-C12 -168°; hydrogen bond N20-H···O11 2.06 Å | 22.5 |

CN[C@H](c1nnsn1)[C@](CO[C@@H](C(F)F)[N+](=O)[O-])(NN)C1(F)CC1

| conformer | shape | ΔE (kJ/mol) |
| --- | --- | --- |
| 1 | C1-N2-C3-C4 -61°; N2-C3-C4-N5 -50°; N2-C3-C9-C10 179°; C3-C9-C10-O11 174°; C9-C10-O11-C12 118°; hydrogen bond N20-H···N5 2.26 Å | 0.0 |
| 2 | C1-N2-C3-C4 -73°; N2-C3-C4-N5 141°; N2-C3-C9-C10 -67°; C3-C9-C10-O11 -66°; C9-C10-O11-C12 169° | 9.9 |
| 3 | C1-N2-C3-C4 -60°; N2-C3-C4-N5 -59°; N2-C3-C9-C10 -45°; C3-C9-C10-O11 -165°; C9-C10-O11-C12 172° | 15.9 |
| 4 | C1-N2-C3-C4 -78°; N2-C3-C4-N5 -16°; N2-C3-C9-C10 -65°; C3-C9-C10-O11 67°; C9-C10-O11-C12 104°; hydrogen bond N2-H···O11 2.05 Å | 16.7 |
| 5 | C1-N2-C3-C4 -71°; N2-C3-C4-N5 -28°; N2-C3-C9-C10 -63°; C3-C9-C10-O11 -175°; C9-C10-O11-C12 162° | 25.2 |

CN[C@H](c1nnsn1)[C@@](CO[C@@H](C(F)F)[N+](=O)[O-])(NN)C1(F)CC1

| conformer | shape | ΔE (kJ/mol) |
| --- | --- | --- |
| 1 | C1-N2-C3-C4 -76°; N2-C3-C4-N5 -13°; N2-C3-C9-C10 -173°; C3-C9-C10-O11 52°; C9-C10-O11-C12 83°; hydrogen bond N19-H···N2 2.16 Å | 0.0 |
| 2 | C1-N2-C3-C4 -73°; N2-C3-C4-N5 152°; N2-C3-C9-C10 38°; C3-C9-C10-O11 46°; C9-C10-O11-C12 157° | 2.3 |
| 3 | C1-N2-C3-C4 -72°; N2-C3-C4-N5 150°; N2-C3-C9-C10 54°; C3-C9-C10-O11 64°; C9-C10-O11-C12 -179° | 14.3 |
| 4 | C1-N2-C3-C4 -76°; N2-C3-C4-N5 167°; N2-C3-C9-C10 -175°; C3-C9-C10-O11 43°; C9-C10-O11-C12 179°; hydrogen bond N19-H···N2 2.24 Å | 15.1 |
| 5 | C1-N2-C3-C4 -74°; N2-C3-C4-N5 -50°; N2-C3-C9-C10 -78°; C3-C9-C10-O11 164°; C9-C10-O11-C12 -96° | 23.7 |

CN[C@]1(B(O)O)[C@H](NCc2c[nH]nn2)C[C@]1(OCO)C(C)=O

| conformer | shape | ΔE (kJ/mol) |
| --- | --- | --- |
| 1 | C1-N2-C3-B4 -79°; N2-C3-B4-O5 -24°; C3-B4-O5-H27 8°; C3-B4-O6-H28 -13°; C3-C7-N8-C9 78°; hydrogen bond O5-H···N2 2.11 Å; hydrogen bond O6-H···O19 1.98 Å; hydrogen bond N8-H···O22 2.21 Å | 0.0 |
| 2 | C1-N2-C3-B4 -79°; N2-C3-B4-O5 -18°; C3-B4-O5-H27 4°; C3-B4-O6-H28 168°; C3-C7-N8-C9 -171°; hydrogen bond O5-H···N2 2.10 Å; hydrogen bond O19-H···O6 2.18 Å | 23.5 |
| 3 | C1-N2-C3-B4 61°; N2-C3-B4-O5 -147°; C3-B4-O5-H27 -178°; C3-B4-O6-H28 178°; C3-C7-N8-C9 179° | 31.3 |
| 4 | C1-N2-C3-B4 52°; N2-C3-B4-O5 32°; C3-B4-O5-H27 175°; C3-B4-O6-H28 -175°; C3-C7-N8-C9 161°; hydrogen bond N8-H···N2 2.19 Å | 44.6 |
| 5 | C1-N2-C3-B4 57°; N2-C3-B4-O5 32°; C3-B4-O5-H27 173°; C3-B4-O6-H28 -178°; C3-C7-N8-C9 88°; hydrogen bond N2-H···O22 2.17 Å | 54.2 |